A distorted molecule: calculated positions (Å), relaxed positions (Å), forces (meV/Å, ±9) and work on the way back, half of force times distance (meV); atoms in the order of the SMILES, hydrogens last

C[C@H](CN)OC(=O)Cc1ccncc1

atom x y z x0 y0 z0 Fx Fy Fz work
C1 2.113 -2.104 -1.653 2.113 -2.104 -1.653 50 38 -33 0
C2 1.016 -1.066 -1.612 1.016 -1.066 -1.612 -286 243 -21 0
C3 1.465 0.307 -2.056 1.465 0.307 -2.056 -144 833 -391 0
N4 0.361 1.304 -2.052 0.340 1.232 -2.020 -1211 -5353 3172 256
O5 0.569 -0.886 -0.246 0.569 -0.886 -0.246 -17 -5 20 0
C6 -0.404 -1.699 0.185 -0.404 -1.699 0.185 -28 -26 2 0
O7 -0.864 -2.614 -0.448 -0.864 -2.614 -0.448 13 25 15 0
C8 -0.845 -1.308 1.580 -0.845 -1.308 1.580 -13 -16 -19 0
C9 -1.123 0.166 1.684 -1.123 0.166 1.684 24 57 10 0
C10 -0.277 1.025 2.378 -0.277 1.025 2.378 -41 -30 -29 0
C11 -0.564 2.385 2.403 -0.564 2.385 2.403 6 -4 4 0
N12 -1.614 2.934 1.790 -1.614 2.934 1.790 -7 5 4 0
C13 -2.423 2.103 1.127 -2.423 2.103 1.127 -11 13 -18 0
C14 -2.224 0.731 1.045 -2.224 0.731 1.045 10 -15 15 0
H15 1.742 -3.060 -1.292 1.742 -3.060 -1.292 -17 14 5 0
H16 2.463 -2.236 -2.676 2.463 -2.236 -2.676 -1 3 -1 0
H17 2.956 -1.793 -1.036 2.956 -1.793 -1.036 -8 2 -2 0
H18 0.155 -1.381 -2.200 0.155 -1.381 -2.200 1 -22 15 0
H19 1.821 0.227 -3.084 1.821 0.227 -3.084 80 -72 -3 0
H20 2.316 0.612 -1.433 2.316 0.612 -1.433 -27 -36 -17 0
H21 0.605 2.128 -2.403 0.605 2.128 -2.403 1403 4078 -1593 0
H22 0.059 1.394 -1.061 0.059 1.394 -1.061 189 274 -1156 0
H23 -0.052 -1.588 2.273 -0.052 -1.588 2.273 11 -5 11 0
H24 -1.730 -1.896 1.812 -1.730 -1.896 1.812 9 3 -1 0
H25 0.598 0.646 2.887 0.598 0.646 2.887 14 -6 11 0
H26 0.084 3.066 2.940 0.084 3.066 2.940 0 10 -1 0
H27 -3.271 2.559 0.633 -3.271 2.559 0.633 7 -10 6 0
H28 -2.914 0.114 0.484 -2.914 0.114 0.484 -5 2 -1 0

Sum of the work: 256 meV. Energy above the relaxed shape: 238 meV